Geometry (calculated, isolated molecules, Å, at the energy minimum)

21
C6H13OP
H 0.793 -0.779 -1.829
H -2.187 -0.673 0.061
O -2.877 1.185 -0.265
H -0.067 -1.579 -0.512
C -2.579 2.473 -0.767
H -2.315 2.425 -1.826
H -0.339 1.419 -1.233
H 1.735 -0.422 2.700
H -3.477 3.067 -0.640
C 1.001 -0.528 1.901
H 0.216 0.209 2.062
H 2.120 -2.659 0.285
C 0.380 -0.631 -0.828
H 3.570 -1.794 0.829
H 0.565 -1.528 1.950
P 1.804 -0.217 0.281
H -1.754 2.924 -0.213
H 3.178 -1.847 -0.887
C -1.872 0.280 -0.343
C -0.644 0.460 -0.838
C 2.749 -1.784 0.113
SMILES: CO/C=C/CP(C)C